Geometry (computed, isolated molecules, Å, at the energy minimum)

CN(C[S@](C)=O)C(=O)CCF, C6H12FNO2S:

Rotational constants (GHz): 1.497, 0.623, 0.604

23
CN(C[S@](C)=O)C(=O)CCF C6H12FNO2S
N 0.070 1.001 -0.033
C 2.098 -0.399 0.095
H 1.138 1.775 -1.688
O 0.662 0.037 1.931
H 2.936 -0.217 0.767
H -1.192 2.639 0.223
H 2.338 0.009 -0.882
H -1.406 -1.179 0.041
S -2.669 0.819 0.272
H 2.769 -2.389 -0.414
O -2.860 0.823 -1.202
C 1.890 -1.893 -0.008
C -1.060 1.624 0.598
H -0.630 1.689 -1.855
H -1.823 -0.847 1.753
F 0.829 -2.144 -0.875
C 0.249 1.182 -1.473
C 0.886 0.237 0.744
C -2.183 -0.843 0.726
H -3.070 -1.462 0.619
H 0.313 0.221 -1.978
H -0.916 1.630 1.677
H 1.632 -2.315 0.961

CC(=O)Cc1nccc(CCl)n1, C8H9ClN2O:

Rotational constants (GHz): 1.656, 0.399, 0.355

21
CC(=O)Cc1nccc(CCl)n1 C8H9ClN2O
C 1.159 1.311 -0.185
C -0.624 -1.406 1.446
H 2.799 0.619 -1.348
Cl 2.920 2.957 -1.519
C -1.057 1.994 0.229
H -0.809 -1.543 -1.490
H 0.177 -1.707 2.116
C 0.193 2.301 -0.286
H -2.363 -1.526 -0.676
N -1.341 0.820 0.794
H -1.560 -1.346 2.001
H -1.758 -3.041 -1.417
N 0.897 0.129 0.377
H 0.404 3.255 -0.741
C -0.787 -2.508 0.405
C 2.577 1.437 -0.669
H -1.865 2.713 0.188
C -0.338 -0.063 0.846
C -1.486 -2.140 -0.877
O -0.390 -3.627 0.627
H 3.252 1.375 0.179

C=C[C@H](C[C@@H](C=C)c1ccc(N)cc1)C(=O)O, C14H17NO2:

Rotational constants (GHz): 0.558, 0.326, 0.270

34
C=C[C@H](C[C@@H](C=C)c1ccc(N)cc1)C(=O)O C14H17NO2
C -2.876 -1.769 0.148
O -0.249 2.765 1.675
H 1.201 1.328 -3.767
C 1.743 0.380 -0.177
C 0.794 2.432 0.891
H -0.439 3.694 1.493
H -1.557 -3.427 0.499
H 3.249 1.570 1.870
H 0.443 -2.272 -0.312
C 2.348 1.037 2.154
H 1.869 -0.231 -4.503
C -1.635 -2.409 0.139
C -0.505 -1.748 -0.320
C -1.813 0.195 -0.773
H 2.112 -0.622 0.053
C 2.266 0.442 3.342
H 1.493 -1.403 -2.411
C 1.250 1.009 1.126
C -2.952 -0.457 -0.315
H 0.375 1.316 -1.534
N -4.004 -2.411 0.671
H -1.895 1.214 -1.130
O 1.302 3.209 0.123
H 1.373 -0.091 3.641
C 1.446 0.280 -3.651
H 3.088 0.473 4.041
H -3.904 0.058 -0.312
H -3.965 -3.415 0.617
C 0.664 0.297 -1.269
H 0.404 0.448 1.524
H -4.877 -2.064 0.310
H 2.585 0.958 -0.560
C 1.235 -0.352 -2.498
C -0.570 -0.432 -0.784

O=C(OCSc1c[nH]cn1)[C@H]1CCC[C@H]2CCO[C@H]3CNCO[C@@]231, C16H23N3O4S:

Rotational constants (GHz): 0.428, 0.159, 0.146

47
O=C(OCSc1c[nH]cn1)[C@H]1CCC[C@H]2CCO[C@H]3CNCO[C@@]231 C16H23N3O4S
H 0.692 -2.031 -0.852
H 2.406 0.910 3.010
S 4.007 0.340 1.347
C 3.371 2.516 -0.286
O 0.589 1.276 1.557
H -4.106 -2.211 0.126
H -0.940 0.850 -2.702
C -0.615 -0.780 1.119
H -2.101 0.660 1.660
O -0.182 -1.428 -2.620
H -2.733 -2.290 2.154
H -3.160 -2.871 -2.105
C 0.557 0.071 1.541
C 0.211 -1.142 -1.283
C 1.221 -0.003 -1.404
C -2.997 -1.309 1.747
C -1.829 -0.354 1.955
H -1.699 -2.773 -0.133
H 3.314 2.065 -1.259
H -0.737 -3.390 -2.310
H -3.725 -0.510 -0.118
C -2.103 -1.837 -0.542
O 1.572 -0.703 1.988
C 3.231 4.071 1.265
C -0.991 -0.775 -0.392
C -0.796 1.261 -1.704
H -3.866 -0.958 2.305
C -2.416 -2.077 -2.008
H -1.548 -0.325 3.009
O -1.549 0.481 -0.760
H 3.124 -0.716 3.261
H -0.352 -1.810 1.368
N 3.532 2.979 1.920
C -1.144 -2.461 -2.730
C 3.614 1.998 0.957
H 1.944 -0.049 -0.590
C -3.333 -1.452 0.269
H 0.717 1.755 -0.509
N 0.601 1.327 -1.419
H 2.903 4.527 -0.776
C 2.708 -0.021 2.539
H -1.302 -2.607 -3.796
H 3.078 5.043 1.701
N 3.134 3.849 -0.073
H 1.768 -0.177 -2.333
H -2.831 -1.170 -2.453
H -1.234 2.253 -1.639

O=C(OCSc1c[nH]cn1)[C@H]1CCC[C@H]2CCO[C@@H]3CNCO[C@@]231, C16H23N3O4S:

Rotational constants (GHz): 0.398, 0.158, 0.139

47
O=C(OCSc1c[nH]cn1)[C@H]1CCC[C@H]2CCO[C@@H]3CNCO[C@@]231 C16H23N3O4S
O -1.275 -1.661 -0.776
H -3.102 2.781 -0.140
H 2.301 1.431 -2.418
O 0.584 0.721 2.153
S 3.087 -0.265 2.490
C -2.049 0.736 -1.626
H 1.754 -4.880 2.961
N 2.069 -0.165 -1.148
O 0.311 1.295 -2.056
C -0.952 2.862 -0.080
N 1.915 -3.911 3.166
H 1.180 -3.782 5.169
C 2.441 -2.975 2.310
C 1.592 0.629 -2.235
C 1.722 0.779 3.017
H 1.091 -1.116 0.463
H -0.140 3.282 -0.672
H -1.746 -0.384 -3.453
C -0.579 1.391 0.208
C 1.621 -3.275 4.330
N 1.943 -2.006 4.287
C 1.127 -1.165 -0.625
O 1.677 2.088 0.748
H -3.420 -0.284 -2.939
C -2.283 -1.719 -1.799
C 0.694 1.440 1.013
H -2.403 4.092 -1.073
H -0.979 3.409 0.864
C -2.374 2.155 -2.054
H 1.512 0.014 -3.134
C 2.456 -1.808 3.025
C -0.217 -0.855 -1.232
C -2.279 3.040 -0.813
C -2.397 -0.396 -2.577
H -3.380 2.201 -2.475
H -3.214 -1.933 -1.278
H -1.672 2.484 -2.821
H 1.376 0.431 3.984
H -2.645 0.539 -0.728
H 2.744 -3.205 1.305
H -1.329 0.917 0.841
H 1.429 -2.179 -0.902
H 2.433 0.415 -0.410
H 2.106 1.794 3.062
H -0.099 -1.042 -2.306
H -2.059 -2.552 -2.472
C -0.573 0.634 -1.157

O=C(OCSc1c[nH]cn1)[C@H]1CCC[C@@H]2CCO[C@H]3CNCO[C@]231, C16H23N3O4S:

Rotational constants (GHz): 0.398, 0.136, 0.129

47
O=C(OCSc1c[nH]cn1)[C@H]1CCC[C@@H]2CCO[C@H]3CNCO[C@]231 C16H23N3O4S
H 0.395 -0.090 -2.466
N -3.140 0.623 0.832
O -1.217 -1.761 -1.247
H -2.805 -0.487 -1.341
C 1.176 -0.184 -0.183
H 1.763 2.443 -0.265
O -1.970 1.728 -1.007
C -2.525 1.819 0.314
H 1.326 3.334 -2.576
C -0.537 0.472 -2.557
C 1.776 -2.096 1.032
C 3.176 -0.486 4.234
H -4.016 0.471 0.348
H -2.907 -1.458 0.920
C -1.872 -0.607 -0.776
H -1.105 -0.544 -4.373
O 0.928 -0.957 0.895
C -0.140 1.826 -3.118
C -1.456 -0.447 -3.345
C 1.061 2.312 -2.300
H -3.275 2.601 0.250
C 0.821 2.264 -0.786
H -1.467 -0.546 1.362
C 0.195 0.963 -0.248
N 2.227 -2.530 4.098
H -1.747 2.136 1.009
H -0.972 2.527 -3.058
O 2.076 -0.400 -0.954
H 1.916 1.679 -2.539
H -0.107 1.130 0.784
H -2.318 -2.401 -2.879
H 0.142 3.071 -0.510
H -0.551 -2.399 -3.047
H 1.610 -2.575 6.131
C 2.903 -1.545 3.411
H 2.697 -0.294 6.298
N 2.664 -0.841 5.458
S 3.383 -1.707 1.736
H 1.258 -2.774 1.701
H 1.955 -2.547 0.060
H -2.473 -0.057 -3.389
H 3.670 0.450 4.055
C -2.309 -0.582 0.674
C -1.404 -1.835 -2.674
C 2.097 -2.068 5.317
H 0.145 1.732 -4.168
C -1.048 0.635 -1.117